Geometry (computed, isolated molecules, Å, at the energy minimum):

40
C15H19ClN2O3
H -0.015 -5.532 -2.884
H -1.618 -2.374 -2.977
C -0.255 -4.514 -3.172
H -1.130 -4.504 -3.817
C 1.657 1.297 4.132
N -0.833 1.862 -0.194
C -0.424 -0.519 -1.067
C 0.444 1.929 3.864
C -2.766 -0.930 -0.978
C 2.141 1.256 1.772
C 0.932 1.889 1.498
H 1.934 1.064 5.151
H 1.727 4.044 0.002
H 0.591 -4.104 -3.723
C -1.440 -1.675 -1.010
H -1.275 -2.194 -0.065
H -3.120 -0.724 -1.992
O 1.961 -0.867 -1.230
H -0.848 0.147 0.928
C 0.084 2.224 2.556
Cl -0.348 0.161 -2.701
H 0.450 3.965 -1.218
C 0.702 3.730 -0.183
H 3.444 0.466 3.284
C 0.945 -0.965 -0.595
H -0.220 2.188 4.676
C 0.557 2.236 0.075
H 1.252 1.709 -0.591
H -3.531 -1.487 -0.439
O -2.508 0.294 -0.309
C 2.505 0.962 3.084
N -1.348 -2.656 -2.050
H 2.797 0.981 0.955
H -0.863 2.700 2.341
H 0.038 4.289 0.474
O 0.132 -3.907 -0.885
H -1.110 2.182 -1.115
H 0.928 -1.405 0.416
C -0.455 -3.689 -1.929
C -1.116 0.470 -0.086

Structure: CC(=O)N[C@@H]1CO[C@H](N[C@@H](C)c2ccccc2)[C@@]1(Cl)C=O

19
C7H7N5
H 3.556 1.403 0.433
C 2.273 -0.980 -1.330
C -1.241 -1.553 -1.095
N -2.265 1.423 1.877
H -2.722 -0.506 0.068
C 0.910 -0.873 -0.970
C -1.674 -0.565 -0.187
H -2.531 0.512 2.234
N -1.045 1.332 1.200
H -2.981 1.731 1.232
H 2.569 -1.748 -2.033
C -0.756 0.319 0.347
H -0.264 1.777 1.650
H -1.979 -2.230 -1.507
C 0.606 0.148 -0.060
N 1.558 0.969 0.451
N -0.002 -1.733 -1.500
N 3.201 -0.185 -0.846
C 2.785 0.758 0.035

Structure: NNc1ccnc2cncnc12

20
C7H9NO3
C 1.659 -0.524 -1.938
H -0.797 0.074 -0.967
C -1.216 0.215 1.722
H -0.925 2.253 0.956
H -2.005 -0.478 1.991
C 0.747 -1.432 -1.115
H 2.178 0.126 -1.231
O 1.026 -2.597 -0.967
O 1.014 0.543 0.882
O -0.846 1.123 2.760
H 1.078 0.977 1.741
H -1.234 -1.548 -0.375
H 0.290 -1.276 1.533
C -0.045 -0.389 0.985
N 0.294 0.961 -3.602
C -0.442 -0.802 -0.425
H 2.381 -1.141 -2.466
C -1.532 1.633 1.601
C 0.917 0.312 -2.876
H -2.542 1.969 1.792

Structure: N#CCC(=O)C[C@@H](O)[C@@H]1CO1